Calculated geometry and vibrations (isolated molecules, Å, at the energy minimum):

**O=C(O)CCc1cccc([N+](=O)[O-])c1, C9H9NO4**

23
O=C(O)CCc1cccc([N+](=O)[O-])c1 C9H9NO4
C -1.33 0.16 -0.21
O 2.84 1.91 1.46
H 0.39 1.69 1.69
H 0.71 -2.22 -2.47
N -2.70 0.84 -2.14
O 2.82 -0.32 1.23
C 0.86 0.80 2.09
C 2.26 0.70 1.54
H 1.25 -2.02 -0.07
C 0.43 -1.45 -0.49
C -0.89 -0.80 -2.40
O -3.29 1.60 -1.39
C 0.03 -0.45 1.80
C -0.30 -0.59 0.34
H -1.93 0.83 0.39
H 0.58 -1.33 2.14
H -1.14 -0.86 -3.45
H 3.74 1.76 1.13
C 0.14 -1.55 -1.85
H 0.96 0.95 3.17
H -0.89 -0.40 2.38
C -1.60 0.04 -1.57
O -2.94 0.70 -3.32

Frequencies (harmonic, cm-1): 22, 34, 45, 81, 129, 160, 191, 250, 301, 365, 400, 432, 466, 490, 532, 543, 584, 625, 666, 682, 703, 750, 801, 816, 828, 905, 920, 952, 968, 1000, 1007, 1019, 1053, 1108, 1120, 1160, 1184, 1209, 1241, 1250, 1318, 1327, 1347, 1378, 1388, 1429, 1468, 1477, 1491, 1521, 1591, 1632, 1670, 1815, 3052, 3064, 3104, 3119, 3196, 3210, 3212, 3238, 3770
Zero-point energy: 459 kJ/mol
Entropy at 298.15 K (vibrations below 60 cm^-1 counted as 60): 465.9 J/(mol K)
Rotational constants (GHz): 1.330, 0.364, 0.331

**CO[C@@H]1CCC1=O, C5H8O2**

15
CO[C@@H]1CCC1=O C5H8O2
H -0.98 1.65 1.63
H 2.29 -0.08 -1.75
H -1.33 0.51 2.95
H -1.28 -0.24 -0.51
C 0.66 -1.26 -0.69
H -2.31 0.48 1.47
C -0.29 -0.25 -0.02
O 0.84 1.99 -0.34
C -1.31 0.64 1.87
C 0.59 0.85 -0.64
C 1.21 -0.15 -1.61
O -0.40 -0.32 1.36
H 0.19 -2.12 -1.16
H 1.40 -1.59 0.04
H 0.72 -0.12 -2.59

Frequencies (harmonic, cm-1): 90, 118, 169, 242, 261, 418, 434, 582, 681, 729, 774, 928, 941, 1015, 1051, 1092, 1103, 1182, 1187, 1192, 1230, 1251, 1262, 1275, 1384, 1454, 1482, 1497, 1501, 1521, 1846, 2974, 3010, 3078, 3090, 3096, 3147, 3152, 3165
Zero-point energy: 327 kJ/mol
Entropy at 298.15 K (vibrations below 60 cm^-1 counted as 60): 350.3 J/(mol K)
Rotational constants (GHz): 4.361, 2.325, 1.631

**O[C@@H](/C=C/CCl)C(F)F, C5H7ClF2O**

16
O[C@@H](/C=C/CCl)C(F)F C5H7ClF2O
C 2.67 0.39 -0.30
F -2.07 -1.44 -1.25
C -1.92 -1.06 0.04
H 0.23 -0.19 -1.50
C 0.17 0.17 -0.48
Cl 2.82 -0.26 -1.95
H -1.40 -1.85 0.59
O -1.14 0.70 1.44
C -1.21 0.28 0.10
H -1.80 0.97 -0.50
H 3.13 1.37 -0.31
H -2.03 0.80 1.77
C 1.27 0.47 0.21
H 1.18 0.83 1.22
H 3.27 -0.26 0.34
F -3.16 -0.92 0.57

Frequencies (harmonic, cm-1): 48, 74, 79, 159, 201, 209, 252, 346, 370, 436, 468, 514, 576, 708, 740, 784, 954, 966, 1000, 1050, 1087, 1125, 1156, 1172, 1207, 1222, 1292, 1316, 1329, 1335, 1381, 1425, 1440, 1480, 1740, 3010, 3075, 3115, 3124, 3175, 3196, 3839
Zero-point energy: 312 kJ/mol
Entropy at 298.15 K (vibrations below 60 cm^-1 counted as 60): 414.0 J/(mol K)
Rotational constants (GHz): 2.680, 0.583, 0.492

**N#C[C@@H]1C[C@@H]1c1ccccc1, C10H9N**

20
N#C[C@@H]1C[C@@H]1c1ccccc1 C10H9N
H -1.04 -1.50 -2.81
H 0.01 1.70 3.57
C -0.02 0.45 -0.10
C 1.18 1.32 1.81
H -2.13 0.15 0.19
C -0.47 -1.39 -1.91
C -0.00 1.35 2.54
C 1.16 0.87 0.49
C 0.97 -0.96 -2.04
C -0.82 -2.33 -0.87
H 2.08 0.84 -0.08
H -0.37 0.76 -2.23
C -0.04 0.01 -1.53
H 1.66 -1.38 -1.32
H 2.10 1.64 2.26
H 1.36 -0.84 -3.04
C -1.19 0.93 1.96
C -1.20 0.49 0.64
N -1.12 -3.08 -0.05
H -2.11 0.95 2.53

Frequencies (harmonic, cm-1): 30, 75, 150, 178, 223, 309, 410, 414, 464, 524, 556, 625, 651, 709, 736, 779, 787, 850, 858, 928, 932, 988, 997, 1008, 1020, 1043, 1056, 1085, 1104, 1128, 1146, 1174, 1193, 1198, 1253, 1317, 1354, 1384, 1413, 1481, 1496, 1538, 1630, 1656, 2292, 3154, 3156, 3177, 3181, 3190, 3197, 3200, 3210, 3252
Zero-point energy: 424 kJ/mol
Entropy at 298.15 K (vibrations below 60 cm^-1 counted as 60): 396.3 J/(mol K)
Rotational constants (GHz): 2.048, 0.845, 0.700

**N#C[C@@H]1C[C@H]1c1ccccc1, C10H9N**

20
N#C[C@@H]1C[C@H]1c1ccccc1 C10H9N
C 0.10 -1.30 -0.21
C 0.61 2.69 1.28
C -0.53 1.96 1.60
C 1.41 0.82 -0.03
H -1.30 2.41 2.22
H 2.17 0.38 -0.66
H 2.48 2.67 0.21
H 0.67 -2.55 -1.96
C 0.24 -1.60 -1.67
C 0.27 0.09 0.29
H 0.42 -2.09 0.46
N -2.27 -3.94 -0.66
C -0.70 0.68 1.11
H -1.60 0.11 1.35
C 1.58 2.11 0.47
C -1.77 -2.91 -0.83
H 0.43 -0.77 -2.34
C -1.13 -1.64 -1.03
H 0.74 3.69 1.66
H -1.80 -0.82 -1.26

Frequencies (harmonic, cm-1): 20, 84, 107, 176, 238, 294, 410, 422, 453, 525, 532, 597, 627, 710, 748, 784, 814, 862, 916, 927, 939, 970, 992, 1009, 1019, 1049, 1072, 1084, 1101, 1111, 1150, 1174, 1197, 1208, 1251, 1315, 1332, 1353, 1433, 1480, 1498, 1538, 1629, 1655, 2290, 3155, 3159, 3176, 3178, 3190, 3193, 3199, 3210, 3253
Zero-point energy: 424 kJ/mol
Entropy at 298.15 K (vibrations below 60 cm^-1 counted as 60): 399.0 J/(mol K)
Rotational constants (GHz): 3.232, 0.595, 0.520

**CC(=O)[C@@H](CO)C[Si](C)(C)C, C8H18O2Si**

29
CC(=O)[C@@H](CO)C[Si](C)(C)C C8H18O2Si
H -2.94 1.83 0.59
H -0.85 -3.17 0.66
H -2.49 1.08 2.12
C 0.75 1.25 2.04
H 2.51 -1.02 -1.44
C -0.17 -3.55 -0.10
H 1.75 1.03 1.66
H 1.09 -1.31 0.58
H 0.02 3.67 -0.08
C -0.01 2.69 -0.57
H -2.15 2.78 1.84
H 0.81 2.20 2.58
H -1.16 -0.18 -1.14
O 1.10 0.08 -2.48
H 0.71 -3.95 0.40
H -1.36 -0.91 0.44
H -0.74 2.75 -1.38
H 0.48 0.48 2.75
H 0.80 -0.72 -2.94
Si -0.50 1.37 0.65
H -0.65 -4.34 -0.67
C -2.17 1.80 1.37
H 2.00 0.51 -0.74
C 0.27 -2.45 -1.03
H 0.96 2.50 -1.03
C -0.67 -0.32 -0.18
C 1.65 -0.37 -1.26
O 0.33 -2.62 -2.23
C 0.63 -1.11 -0.40

Frequencies (harmonic, cm-1): 43, 55, 68, 96, 112, 123, 143, 159, 163, 168, 193, 209, 218, 240, 258, 263, 331, 349, 517, 556, 589, 624, 638, 676, 692, 701, 706, 726, 763, 789, 837, 863, 876, 883, 900, 980, 997, 1040, 1062, 1129, 1170, 1201, 1226, 1241, 1288, 1292, 1301, 1327, 1371, 1394, 1408, 1444, 1450, 1455, 1459, 1461, 1468, 1471, 1472, 1476, 1486, 1517, 1752, 3011, 3020, 3024, 3025, 3026, 3031, 3045, 3074, 3092, 3105, 3108, 3108, 3110, 3110, 3118, 3128, 3164, 3768
Zero-point energy: 652 kJ/mol
Entropy at 298.15 K (vibrations below 60 cm^-1 counted as 60): 525.5 J/(mol K)
Rotational constants (GHz): 1.368, 0.572, 0.489